Isomers of C8H12ClNO2 (calculated, isolated molecules, 298.15 K, from a machine-learned potential, ±0.9 kJ/mol)

isomer: relative enthalpy (kJ/mol)
- CC(C)(C)[C@H]1C(=O)NC(=O)[C@@H]1Cl: 0.0
- CC(C)(C)[C@H]1C(=O)NC(=O)[C@H]1Cl: 15.0